## Isomers of C3H7N3O2 (calculated, gas phase, 298.15 K, ±0.8 kJ/mol)

isomer: enthalpy above the lowest of these (kJ/mol)
- NC/C=N\C[N+](=O)[O-]: 15.7
- NC/C=N/C[N+](=O)[O-]: 0.0